Effects of one substituent (computed, isolated molecules, 298.15 K, machine-learned potential, ±3 kJ/mol)

**Addition of bromine to the C=C bond with BrBr**

| substituent | molecule | product | reaction enthalpy (kJ/mol) |
| --- | --- | --- | --- |
| H | C1=CC1c1ccccc1 | BrC1C(Br)C1c1ccccc1 | -208 |
| hydroxymethyl | OCC1=CC1c1ccccc1 | OCC1(Br)C(Br)C1c1ccccc1 | -200 |
| methylsulfonyl | CS(=O)(=O)C1=CC1c1ccccc1 | CS(=O)(=O)C1(Br)C(Br)C1c1ccccc1 | -200 |
| trifluoromethyl | FC(F)(F)C1=CC1c1ccccc1 | FC(F)(F)C1(Br)C(Br)C1c1ccccc1 | -199 |
| hydroxy | OC1=CC1c1ccccc1 | OC1(Br)C(Br)C1c1ccccc1 | -193 |
| benzyl | C1=C(Cc2ccccc2)C1c1ccccc1 | BrC1C(c2ccccc2)C1(Br)Cc1ccccc1 | -193 |
| cyano | N#CC1=CC1c1ccccc1 | N#CC1(Br)C(Br)C1c1ccccc1 | -177 |
| 4-chlorophenyl | Clc1ccc(C2=CC2c2ccccc2)cc1 | Clc1ccc(C2(Br)C(Br)C2c2ccccc2)cc1 | -174 |
| 4-cyanophenyl | N#Cc1ccc(C2=CC2c2ccccc2)cc1 | N#Cc1ccc(C2(Br)C(Br)C2c2ccccc2)cc1 | -174 |

**Bond dissociation enthalpy**

| substituent | molecule | product | bond dissociation enthalpy (kJ/mol) |
| --- | --- | --- | --- |
| tert-butyl | CC(C)(C)c1cccc2ccc(S(C)(=O)=O)cc12 | CC(C)(C)c1cccc2ccc(S(C)(=O)=O)[c]c12 + [H] | 459 |
| acetyl | CC(=O)c1cccc2ccc(S(C)(=O)=O)cc12 | CC(=O)c1cccc2ccc(S(C)(=O)=O)[c]c12 + [H] | 468 |
| acetamido | CC(=O)Nc1cccc2ccc(S(C)(=O)=O)cc12 | CC(=O)Nc1cccc2ccc(S(C)(=O)=O)[c]c12 + [H] | 468 |
| carbamoyl | CS(=O)(=O)c1ccc2cccc(C(N)=O)c2c1 | CS(=O)(=O)c1[c]c2c(C(N)=O)cccc2cc1 + [H] | 470 |
| methoxycarbonyl | COC(=O)c1cccc2ccc(S(C)(=O)=O)cc12 | COC(=O)c1cccc2ccc(S(C)(=O)=O)[c]c12 + [H] | 472 |
| carboxy | CS(=O)(=O)c1ccc2cccc(C(=O)O)c2c1 | CS(=O)(=O)c1[c]c2c(C(=O)O)cccc2cc1 + [H] | 472 |
| formyl | CS(=O)(=O)c1ccc2cccc(C=O)c2c1 | CS(=O)(=O)c1[c]c2c(C=O)cccc2cc1 + [H] | 473 |
| isopropyl | CC(C)c1cccc2ccc(S(C)(=O)=O)cc12 | CC(C)c1cccc2ccc(S(C)(=O)=O)[c]c12 + [H] | 473 |
| nitro | CS(=O)(=O)c1ccc2cccc([N+](=O)[O-])c2c1 | CS(=O)(=O)c1[c]c2c([N+](=O)[O-])cccc2cc1 + [H] | 473 |
| amino | CS(=O)(=O)c1ccc2cccc(N)c2c1 | CS(=O)(=O)c1[c]c2c(N)cccc2cc1 + [H] | 473 |
| mercapto | CS(=O)(=O)c1ccc2cccc(S)c2c1 | CS(=O)(=O)c1[c]c2c(S)cccc2cc1 + [H] | 473 |
| methylsulfonyl | CS(=O)(=O)c1ccc2cccc(S(C)(=O)=O)c2c1 | CS(=O)(=O)c1[c]c2c(S(C)(=O)=O)cccc2cc1 + [H] | 474 |
| aminomethyl | CS(=O)(=O)c1ccc2cccc(CN)c2c1 | CS(=O)(=O)c1[c]c2c(CN)cccc2cc1 + [H] | 475 |
| dimethylamino | CN(C)c1cccc2ccc(S(C)(=O)=O)cc12 | CN(C)c1cccc2ccc(S(C)(=O)=O)[c]c12 + [H] | 475 |
| vinyl | C=Cc1cccc2ccc(S(C)(=O)=O)cc12 | C=Cc1cccc2ccc(S(C)(=O)=O)[c]c12 + [H] | 475 |
| ethyl | CCc1cccc2ccc(S(C)(=O)=O)cc12 | CCc1cccc2ccc(S(C)(=O)=O)[c]c12 + [H] | 475 |
| hydroxy | CS(=O)(=O)c1ccc2cccc(O)c2c1 | CS(=O)(=O)c1[c]c2c(O)cccc2cc1 + [H] | 476 |
| methylthio | CSc1cccc2ccc(S(C)(=O)=O)cc12 | CSc1cccc2ccc(S(C)(=O)=O)[c]c12 + [H] | 477 |
| methyl | Cc1cccc2ccc(S(C)(=O)=O)cc12 | Cc1cccc2ccc(S(C)(=O)=O)[c]c12 + [H] | 478 |
| hydroxymethyl | CS(=O)(=O)c1ccc2cccc(CO)c2c1 | CS(=O)(=O)c1[c]c2c(CO)cccc2cc1 + [H] | 478 |
| cyclopropyl | CS(=O)(=O)c1ccc2cccc(C3CC3)c2c1 | CS(=O)(=O)c1[c]c2c(C3CC3)cccc2cc1 + [H] | 479 |
| trifluoromethyl | CS(=O)(=O)c1ccc2cccc(C(F)(F)F)c2c1 | CS(=O)(=O)c1[c]c2c(C(F)(F)F)cccc2cc1 + [H] | 479 |
| acetoxy | CC(=O)Oc1cccc2ccc(S(C)(=O)=O)cc12 | CC(=O)Oc1cccc2ccc(S(C)(=O)=O)[c]c12 + [H] | 480 |
| bromo | CS(=O)(=O)c1ccc2cccc(Br)c2c1 | CS(=O)(=O)c1[c]c2c(Br)cccc2cc1 + [H] | 481 |
| H | CS(=O)(=O)c1ccc2ccccc2c1 | CS(=O)(=O)c1[c]c2ccccc2cc1 + [H] | 481 |
| chloro | CS(=O)(=O)c1ccc2cccc(Cl)c2c1 | CS(=O)(=O)c1[c]c2c(Cl)cccc2cc1 + [H] | 482 |
| ethynyl | C#Cc1cccc2ccc(S(C)(=O)=O)cc12 | C#Cc1cccc2ccc(S(C)(=O)=O)[c]c12 + [H] | 483 |
| methoxy | COc1cccc2ccc(S(C)(=O)=O)cc12 | COc1cccc2ccc(S(C)(=O)=O)[c]c12 + [H] | 483 |
| cyano | CS(=O)(=O)c1ccc2cccc(C#N)c2c1 | CS(=O)(=O)c1[c]c2c(C#N)cccc2cc1 + [H] | 483 |
| fluoro | CS(=O)(=O)c1ccc2cccc(F)c2c1 | CS(=O)(=O)c1[c]c2c(F)cccc2cc1 + [H] | 485 |

| substituent | molecule | product | bond dissociation enthalpy (kJ/mol) |
| --- | --- | --- | --- |
| dimethylamino | CC(=O)Oc1ccnc(N(C)C)c1 | CC(=O)Oc1[c]c(N(C)C)ncc1 + [H] | 465 |
| phenyl | CC(=O)Oc1ccnc(-c2ccccc2)c1 | CC(=O)Oc1[c]c(-c2ccccc2)ncc1 + [H] | 469 |
| tert-butyl | CC(=O)Oc1ccnc(C(C)(C)C)c1 | CC(=O)Oc1[c]c(C(C)(C)C)ncc1 + [H] | 470 |
| isopropyl | CC(=O)Oc1ccnc(C(C)C)c1 | CC(=O)Oc1[c]c(C(C)C)ncc1 + [H] | 473 |
| amino | CC(=O)Oc1ccnc(N)c1 | CC(=O)Oc1[c]c(N)ncc1 + [H] | 474 |
| benzyl | CC(=O)Oc1ccnc(Cc2ccccc2)c1 | CC(=O)Oc1[c]c(Cc2ccccc2)ncc1 + [H] | 474 |
| aminomethyl | CC(=O)Oc1ccnc(CN)c1 | CC(=O)Oc1[c]c(CN)ncc1 + [H] | 474 |
| ethyl | CCc1cc(OC(C)=O)ccn1 | CCc1[c]c(OC(C)=O)ccn1 + [H] | 474 |
| cyclopropyl | CC(=O)Oc1ccnc(C2CC2)c1 | CC(=O)Oc1[c]c(C2CC2)ncc1 + [H] | 475 |
| vinyl | C=Cc1cc(OC(C)=O)ccn1 | C=Cc1[c]c(OC(C)=O)ccn1 + [H] | 475 |
| hydroxymethyl | CC(=O)Oc1ccnc(CO)c1 | CC(=O)Oc1[c]c(CO)ncc1 + [H] | 475 |
| H | CC(=O)Oc1ccncc1 | CC(=O)Oc1[c]cncc1 + [H] | 476 |
| mercapto | CC(=O)Oc1ccnc(S)c1 | CC(=O)Oc1[c]c(S)ncc1 + [H] | 476 |
| methylthio | CSc1cc(OC(C)=O)ccn1 | CSc1[c]c(OC(C)=O)ccn1 + [H] | 477 |
| ethynyl | C#Cc1cc(OC(C)=O)ccn1 | C#Cc1[c]c(OC(C)=O)ccn1 + [H] | 479 |
| bromo | CC(=O)Oc1ccnc(Br)c1 | CC(=O)Oc1[c]c(Br)ncc1 + [H] | 479 |
| acetamido | CC(=O)Nc1cc(OC(C)=O)ccn1 | CC(=O)Nc1[c]c(OC(C)=O)ccn1 + [H] | 480 |
| acetoxy | CC(=O)Oc1ccnc(OC(C)=O)c1 | CC(=O)Oc1[c]c(OC(C)=O)ncc1 + [H] | 480 |
| chloro | CC(=O)Oc1ccnc(Cl)c1 | CC(=O)Oc1[c]c(Cl)ncc1 + [H] | 480 |
| cyano | CC(=O)Oc1ccnc(C#N)c1 | CC(=O)Oc1[c]c(C#N)ncc1 + [H] | 481 |
| trifluoromethyl | CC(=O)Oc1ccnc(C(F)(F)F)c1 | CC(=O)Oc1[c]c(C(F)(F)F)ncc1 + [H] | 481 |
| fluoro | CC(=O)Oc1ccnc(F)c1 | CC(=O)Oc1[c]c(F)ncc1 + [H] | 482 |
| hydroxy | CC(=O)Oc1ccnc(O)c1 | CC(=O)Oc1[c]c(O)ncc1 + [H] | 483 |
| nitro | CC(=O)Oc1ccnc([N+](=O)[O-])c1 | CC(=O)Oc1[c]c([N+](=O)[O-])ncc1 + [H] | 485 |
| methoxycarbonyl | COC(=O)c1cc(OC(C)=O)ccn1 | COC(=O)c1[c]c(OC(C)=O)ccn1 + [H] | 486 |
| acetyl | CC(=O)Oc1ccnc(C(C)=O)c1 | CC(=O)Oc1[c]c(C(C)=O)ncc1 + [H] | 487 |
| methylsulfonyl | CC(=O)Oc1ccnc(S(C)(=O)=O)c1 | CC(=O)Oc1[c]c(S(C)(=O)=O)ncc1 + [H] | 488 |
| methoxy | COc1cc(OC(C)=O)ccn1 | COc1[c]c(OC(C)=O)ccn1 + [H] | 488 |
| carbamoyl | CC(=O)Oc1ccnc(C(N)=O)c1 | CC(=O)Oc1[c]c(C(N)=O)ncc1 + [H] | 490 |
| formyl | CC(=O)Oc1ccnc(C=O)c1 | CC(=O)Oc1[c]c(C=O)ncc1 + [H] | 490 |
| carboxy | CC(=O)Oc1ccnc(C(=O)O)c1 | CC(=O)Oc1[c]c(C(=O)O)ncc1 + [H] | 493 |